**Enthalpies of isomers (calculated, gas phase, 298.15 K)**

C12H19N5S (±0.8 kcal/mol):

isomer: enthalpy above the lowest of these (kcal/mol)
NNc1nccc(S[C@H]2CCC[C@@H]3CNC[C@@H]32)n1: 0.0
c1cc(N[C@]23CCNCC[C@@H]2CSCC3)nnn1: 31.7

C7H10O2 (±0.19 kcal/mol):

O=C/C=C/[C@H](O)C1CC1: 0.0
O=C/C=C\[C@H](O)C1CC1: 3.2

C11H9ClF3N3O (±0.8 kcal/mol):

Cc1cccnc1OCc1nc(Cl)cn1C(F)(F)F: 0.0
CCc1ccc(Oc2c(Cl)c[nH]c2C(F)(F)F)nn1: 29.5

C10H16O (±0.2 kcal/mol):

C=C[C@H]1CCC[C@@H](C(C)=O)C1: 0.0
C=C[C@H]1CCC[C@H](C(C)=O)C1: 0.4